Reaction thermochemistry, computed (isolated molecules, 298.15 K, from a machine-learned potential, ±0.7 kcal/mol)

reaction: type; ΔH (kcal/mol)
CC(=O)COC(=O)CNC(C)=O + ClCl (chlorine) ⇌ CC(=O)COC(=O)CNC(=O)CCl + Cl (hydrogen chloride): chlorination of a saturated carbon; -26.6
CC(=O)COC(=O)CNC(C)=O + O (water) ⇌ CC(=O)NCC(=O)OCC(C)(O)O: hydration of the carbonyl group; -6.1
CC(=O)COC(=O)CNC(C)=O + O (water) ⇌ CC(=O)CO + CC(=O)NCC(=O)O: hydrolysis of the C(=O)-O bond; 0.8
CC(=O)COC(=O)CNC(C)=O + [H][H] (hydrogen) ⇌ CC(=O)NCC(=O)OCC(C)O: hydrogenation of the C=O bond; -16.1
CC(=O)COC(=O)CNC(C)=O + O (water) ⇌ CC(=O)COC(=O)CN + CC(=O)O (acetic acid): hydrolysis of the C(=O)-N bond; 5.9
CC(=O)COC(=O)CNC(C)=O + C (methane) ⇌ CC(C)=O (acetone) + COC(=O)CNC(C)=O: exchange of groups with methane; 2.5
CC(=O)COC(=O)CNC(C)=O + NO (hydroxylamine) ⇌ CC(=O)NCC(=O)OCC(C)=NO + O (water): oxime formation; -10.8
CC(=O)COC(=O)COC(C)=O + O (water) ⇌ CC(=O)COC(=O)CO + CC(=O)O (acetic acid): hydrolysis of the C(=O)-O bond; 2.0
CC(=O)COC(=O)COC(C)=O + O (water) ⇌ CC(=O)CO + CC(=O)OCC(=O)O: hydrolysis of the C(=O)-O bond; 1.6
CC(=O)COC(=O)COC(C)=O + C (methane) ⇌ CC (ethane) + CC(=O)OCC(=O)OCC=O: exchange of groups with methane; 11.1
CC(=O)COC(=O)COC(C)=O + NO (hydroxylamine) ⇌ CC(=O)OCC(=O)OCC(C)=NO + O (water): oxime formation; -10.4
CC(=O)COC(=O)COC(C)=O + ClCl (chlorine) ⇌ CC(=O)OCC(=O)OCC(=O)CCl + Cl (hydrogen chloride): chlorination of a saturated carbon; -24.6
CC(=O)COC(=O)COC(C)=O + CN (methylamine) ⇌ CN=C(C)COC(=O)COC(C)=O + O (water): imine formation with methylamine; -0.3
CC(=O)COC(=O)COC(C)=O + C#N (hydrogen cyanide) ⇌ CC(=O)OCC(=O)OCC(C)(O)C#N: addition of hydrogen cyanide to the carbonyl group; -12.6
CC(=O)COC(=O)COC(C)=O + O (water) ⇌ CC(=O)OCC(=O)OCC(C)(O)O: hydration of the carbonyl group; -7.1
CC(=O)COC(=O)CS + C#N (hydrogen cyanide) ⇌ CC(O)(C#N)COC(=O)CS: addition of hydrogen cyanide to the carbonyl group; -11.8
CC(=O)COC(=O)CS + CN (methylamine) ⇌ CN=C(C)COC(=O)CS + O (water): imine formation with methylamine; -0.9
CC(=O)COC(=O)CS + C (methane) ⇌ CC(=O)COC(C)=O + CS (methanethiol): exchange of groups with methane; 0.9
CC(=O)COC(=O)CS + O (water) ⇌ CC(=O)CO + O=C(O)CS: hydrolysis of the C(=O)-O bond; 1.3
CC(=O)COC(=O)CS + NO (hydroxylamine) ⇌ CC(COC(=O)CS)=NO + O (water): oxime formation; -10.5
CC(=O)COC(=O)CS + [H][H] (hydrogen) ⇌ CC(O)COC(=O)CS: hydrogenation of the C=O bond; -15.8
CC(=O)COC(=O)CS + ClCl (chlorine) ⇌ CC(=O)C(Cl)OC(=O)CS + Cl (hydrogen chloride): chlorination of a saturated carbon; -26.1
CC(=O)COC(=O)CS + ClCl (chlorine) ⇌ CC(=O)COC(=O)C(S)Cl + Cl (hydrogen chloride): chlorination of a saturated carbon; -24.5
CC(=O)COC(=O)C[N+](=O)[O-] + ClCl (chlorine) ⇌ CC(=O)C(Cl)OC(=O)C[N+](=O)[O-] + Cl (hydrogen chloride): chlorination of a saturated carbon; -25.4
CC(=O)COC(=O)C[N+](=O)[O-] + C (methane) ⇌ CC(=O)COC(C)=O + C[N+](=O)[O-] (nitromethane): exchange of groups with methane; -2.7
CC(=O)COC(=O)C[N+](=O)[O-] + CN (methylamine) ⇌ CN=C(C)COC(=O)C[N+](=O)[O-] + O (water): imine formation with methylamine; -1.7
CC(=O)COC(=O)C[N+](=O)[O-] + C#N (hydrogen cyanide) ⇌ CC(O)(C#N)COC(=O)C[N+](=O)[O-]: addition of hydrogen cyanide to the carbonyl group; -10.4
CC(=O)COC(=O)C[N+](=O)[O-] + 3 [H][H] (hydrogen) ⇌ CC(=O)COC(=O)CN + 2 O (water): reduction of the nitro group with hydrogen; -108.9
CC(=O)COC(=O)C[N+](=O)[O-] + C (methane) ⇌ CC(C)=O (acetone) + COC(=O)C[N+](=O)[O-]: exchange of groups with methane; 2.7
CC(=O)COC(=O)C[N+](=O)[O-] + CO (methanol) ⇌ COC(C)(O)COC(=O)C[N+](=O)[O-]: addition of methanol to the carbonyl group; -11.0
CC(=O)COC(=O)C[N+](=O)[O-] + [H][H] (hydrogen) ⇌ CC(O)COC(=O)C[N+](=O)[O-]: hydrogenation of the C=O bond; -16.0
CC(=O)NCC(=O)OCC(=O)O + C (methane) ⇌ CCOC(=O)CNC(C)=O + O=CO (formic acid): exchange of groups with methane; 5.3
CC(=O)NCC(=O)OCC(=O)O + C (methane) ⇌ CC(=O)O (acetic acid) + COC(=O)CNC(C)=O: exchange of groups with methane; 1.0
CC(=O)NCC(=O)OCC(=O)O + O (water) ⇌ CC(=O)NCC(=O)O + O=C(O)CO: hydrolysis of the C(=O)-O bond; 1.3
CC(=O)NCC(=O)OCC(=O)O + ClCl (chlorine) ⇌ CC(=O)NCC(=O)OC(Cl)C(=O)O + Cl (hydrogen chloride): chlorination of a saturated carbon; -24.0
CC(=O)NCC(=O)OCC(=O)O + CO (methanol) ⇌ COC(=O)COC(=O)CNC(C)=O + O (water): esterification with methanol; -5.3
CC(=O)NCC(=O)OCC(=O)O ⇌ COC(=O)CNC(C)=O + O=C=O (carbon dioxide): loss of carbon dioxide; -8.1
CC(=O)NCC(=O)OCC(=O)O + CN (methylamine) ⇌ CNC(=O)COC(=O)CNC(C)=O + O (water): condensation of the acid with methylamine; -11.0
CC(=O)NCC(=O)OCC(=O)O + ClCl (chlorine) ⇌ O=C(O)COC(=O)CNC(=O)CCl + Cl (hydrogen chloride): chlorination of a saturated carbon; -26.4
CC(=O)NCC(=O)OCC(C)C + ClCl (chlorine) ⇌ CC(=O)NCC(=O)OCC(C)CCl + Cl (hydrogen chloride): chlorination of a saturated carbon; -28.4
CC(=O)NCC(=O)OCC(C)C + C (methane) ⇌ CC(C)COC=O + CCNC(C)=O: exchange of groups with methane; 9.5
CC(=O)NCC(=O)OCC(C)C + O (water) ⇌ CC(=O)O (acetic acid) + CC(C)COC(=O)CN: hydrolysis of the C(=O)-N bond; 5.7
CC(=O)NCC(=O)OCC(C)C + O (water) ⇌ CC(=O)NCC(=O)O + CC(C)CO: hydrolysis of the C(=O)-O bond; 5.3
CC(=O)NCC(=O)OCC(C)C + C (methane) ⇌ CC (ethane) + CCCOC(=O)CNC(C)=O: exchange of groups with methane; 4.4
CC(=O)NCC(=O)OCC(C)C + ClCl (chlorine) ⇌ CC(C)COC(=O)CNC(=O)CCl + Cl (hydrogen chloride): chlorination of a saturated carbon; -26.1
CC(=O)NCC(=O)OCC(F)(F)F + C (methane) ⇌ CC(F)(F)F + COC(=O)CNC(C)=O: exchange of groups with methane; -2.2
CC(=O)NCC(=O)OCC(F)(F)F + ClCl (chlorine) ⇌ CC(=O)NCC(=O)OC(Cl)C(F)(F)F + Cl (hydrogen chloride): chlorination of a saturated carbon; -25.3
CC(=O)NCC(=O)OCC(F)(F)F + C (methane) ⇌ CC (ethane) + O=CNCC(=O)OCC(F)(F)F: exchange of groups with methane; 9.1
CC(=O)NCC(=O)OCC(F)(F)F + O (water) ⇌ CC(=O)NCC(=O)O + OCC(F)(F)F: hydrolysis of the C(=O)-O bond; 1.1
CC(=O)NCC(=O)OCC(F)(F)F + ClCl (chlorine) ⇌ O=C(CCl)NCC(=O)OCC(F)(F)F + Cl (hydrogen chloride): chlorination of a saturated carbon; -26.0
CC(=O)NCC(=O)OCC(F)(F)F + O (water) ⇌ CC(=O)O (acetic acid) + NCC(=O)OCC(F)(F)F: hydrolysis of the C(=O)-N bond; 4.7
CC(=O)NCC(=O)OCC1CC1 + C (methane) ⇌ CC1CC1 (methylcyclopropane) + COC(=O)CNC(C)=O: exchange of groups with methane; 5.7
CC(=O)NCC(=O)OCC1CC1 + ClCl (chlorine) ⇌ CC(=O)NCC(=O)OC(Cl)C1CC1 + Cl (hydrogen chloride): chlorination of a saturated carbon; -29.3
CC(=O)NCC(=O)OCC1CC1 + O (water) ⇌ CC(=O)NCC(=O)O + OCC1CC1 (hydroxymethylcyclopropane): hydrolysis of the C(=O)-O bond; 4.6
CC(=O)NCC(=O)OCC1CC1 + C (methane) ⇌ CC(=O)OCC1CC1 + CNC(C)=O (N-methylacetamide): exchange of groups with methane; 4.3
CC(=O)NCC(=O)OCC1CC1 + ClCl (chlorine) ⇌ CC(=O)NCC(=O)OCC1(Cl)CC1 + Cl (hydrogen chloride): chlorination of a saturated carbon; -28.3
CC(=O)NCC(=O)OCC1CC1 + [H][H] (hydrogen) ⇌ CC(=O)NCC(=O)OCC(C)C: opening of the three-membered ring with hydrogen; -38.0
CC(=O)NCC(=O)OCC1CC1 + O (water) ⇌ CC(=O)O (acetic acid) + NCC(=O)OCC1CC1: hydrolysis of the C(=O)-N bond; 5.7
CC(=O)NCC(=O)OCC1CC1 + [H][H] (hydrogen) ⇌ CCCCOC(=O)CNC(C)=O: opening of the three-membered ring with hydrogen; -36.0